**Proton affinities (calculated, gas phase, 298.15 K, machine-learned potential, ±0.02 eV)**

C1CSCC2NCC2C1:

ion formed: atom; proton affinity (eV)
C1CSCC2[NH2+]CC2C1: N; 10.033

N#Cc1ccc2cc([N+](=O)[O-])oc2c1:

[NH+]#Cc1ccc2cc([N+](=O)[O-])oc2c1: N; 8.229

CN(c1ncsn1)c1cc(Br)no1:

CN(c1ncsn1)c1cc(Br)[nH+]o1: N; 9.302
CN(c1ncs[nH+]1)c1cc(Br)no1: N; 9.149
CN(c1nsc[nH+]1)c1cc(Br)no1: N; 9.139
C[NH+](c1ncsn1)c1cc(Br)no1: N; 8.382

C#CCN=CCS:

C#CC[NH+]=CCS: N; 9.455

O=Cc1ncc(C(=O)O)cn1:

O=Cc1ncc(C(=O)O)c[nH+]1: N; 9.081
O=C(O)c1cnc(C=[OH+])nc1: O; 8.387
O=Cc1ncc(C(O)=[OH+])cn1: O; 7.821

CC(=O)NC1CCN(N)CC1:

CC(=[OH+])NC1CCN(N)CC1: O; 9.450